# Computed deprotonation enthalpies of CSSCC(=O)O (gas phase, 298.15 K, machine-learned potential, ±1.8 kJ/mol)

ion formed,atom,deprotonation enthalpy (kJ/mol)
CSSCC(=O)[O-],O,1402.4
CSS[CH-]C(=O)O,C,1441.8